Isomers (computed, gas phase, 298.15 K)

C12H22OSi (±0.01 eV):

isomer,enthalpy above the lowest of these (eV)
C=CC[C@@H](C=C)OC/C=C/[Si](C)(C)C,0.000
C=CC[C@@H](C=C)OC/C=C\[Si](C)(C)C,0.069

C16H18F3N3O (±0.014 eV):

isomer,enthalpy above the lowest of these (eV)
CN(C)[C@@H](C[C@@H](OC(F)(F)F)c1ccnnc1)c1ccccc1,0.000
CN(C)[C@@H](C[C@H](OC(F)(F)F)c1ccnnc1)c1ccccc1,0.032

C16H16F3NO (±0.04 eV):

isomer,enthalpy above the lowest of these (eV)
CNc1ccc2cc3c(cc2c1)CCC[C@@H]3OC(F)(F)F,0.000
FC(F)(F)Oc1ccc(C#C[C@@H]2CC[C@@H]3NCC[C@H]23)cc1,2.261

C8H10S (±0.018 eV):

isomer,enthalpy above the lowest of these (eV)
CCc1cccc(S)c1,0.000
CSc1ccc(C)cc1,0.094
C=CCCc1cccs1,0.896
c1csc(C2CCC2)c1,1.041
C=C[C@H]1C=C[C@H](S)C=C1,1.609
CC#C/C=C\C=C/SC,2.626
C=CCS/C=C\C#CC,2.846
C=CCC(=S)CC#CC,2.857

C14H19ClO (±0.011 eV):

isomer,enthalpy above the lowest of these (eV)
C#C[C@@H]1CCC[C@@H]2C[C@@H](C(C)=O)[C@@H](Cl)C[C@H]21,0.000
C#C[C@@H]1CCC[C@@H]2C[C@H](C(C)=O)[C@@H](Cl)C[C@@H]21,0.084
C#C[C@@H]1CCC[C@@H]2C[C@@H](C(C)=O)[C@H](Cl)C[C@H]21,0.204
C#C[C@@H]1CCC[C@@H]2C[C@H](C(C)=O)[C@H](Cl)C[C@@H]21,0.212

C8H12O4 (±0.01 eV):

isomer,enthalpy above the lowest of these (eV)
O=C(O)CCC(=O)/C=C\CCO,0.000
O=C(O)CCC(=O)/C=C/CCO,0.009

C6H12FO2P (±0.02 eV):

isomer,enthalpy above the lowest of these (eV)
CP(C)C[C@@H](F)CC(=O)O,0.000
CP(C)C[C@@H](CF)C(=O)O,0.178

C8H15N (±0.018 eV):

isomer,enthalpy above the lowest of these (eV)
C=C[C@@H]1CCCC[C@H]1N,0.000
C=C[C@H]1CC[C@H](N)CC1,0.023
C=C[C@@H]1CCC[C@H](N)C1,0.025
C=C[C@@H]1CCC[C@H]1CN,0.330
N[C@@H]1CCC[C@H]1C1CC1,0.537
CC[C@@H]1C[C@@H]1/C=C/CN,1.164
C[C@@H]1C[C@H]1/C=C/N(C)C,1.427
C=C(C)[C@@H]1C[C@H]1N(C)C,1.461